# Bonds broken and formed (computed, isolated molecules, 298.15 K, bond dissociation enthalpies in kcal/mol, ±0.5 kcal/mol)

C#CCCCCO + C -> CCCCCO + C#C
Broken: C-C in C#CCCCCO 125.7, C-H in C 104.7
Formed: C-C in CCCCCO 89.4, C-H in C#C 133.2
ΔH = 230.4 - 222.6 = 7.8 kcal/mol